**Calculated reaction enthalpies from bond strengths (gas phase, 298.15 K, bond dissociation enthalpies in kJ/mol, ±3 kJ/mol)**

COC(=O)C(N)NC(=O)c1ccccc1 + O (water) -> COC(=O)O + NCNC(=O)c1ccccc1
Broken: C-C in COC(=O)C(N)NC(=O)c1ccccc1 359.8, O-H in O (water) 496.4
Formed: C-O in COC(=O)O 468.3, C-H in NCNC(=O)c1ccccc1 389.6
ΔH = 856.2 - 857.9 = -1.7 kJ/mol